Relaxed molecules, calculated positions (bohr). Atoms in the order of the SMILES, hydrogens last

## CC(=O)C[C@@H]1C=CC2=CC=C[C@H]21

Bonds of each atom but hydrogen, with their lengths:
C1: C2 2.847, H13 2.053, H14 2.060, H15 2.061
C2: C1 2.847, O3 2.289, C4 2.861
O3: C2 2.289
C4: C2 2.861, C5 2.868, H16 2.069, H17 2.070
C5: C4 2.868, C6 2.871, C12 2.924, H18 2.065
C6: C5 2.871, C7 2.547, H19 2.045
C7: C6 2.547, C8 2.743, H20 2.039
C8: C7 2.743, C9 2.552, C12 2.842
C9: C8 2.552, C10 2.776, H21 2.038
C10: C9 2.776, C11 2.555, H22 2.041
C11: C10 2.555, C12 2.831, H23 2.036
C12: C5 2.924, C8 2.842, C11 2.831, H24 2.078

Double bonds: C2=O3, C6=C7, C8=C9, C10=C11

Angles: C1–C2–O3 122°, C1–C2–C4 116°, O3–C2–C4 122°, C2–C4–C5 114°, C4–C5–C6 113°, C4–C5–C12 115°, C6–C5–C12 101°, C5–C6–C7 112°, C6–C7–C8 108°, C7–C8–C9 139°, C7–C8–C12 108°, C9–C8–C12 110°, C8–C9–C10 108°, C9–C10–C11 110°, C10–C11–C12 108°, C5–C12–C8 103°, C5–C12–C11 127°, C8–C12–C11 103°

24
CC(=O)C[C@@H]1C=CC2=CC=C[C@H]21
C 2.972 -4.909 -3.894
C 1.600 -3.681 -1.723
O 2.129 -4.139 0.456
C -0.492 -1.857 -2.418
C -1.554 -0.388 -0.195
C -3.768 1.290 -0.921
C -3.700 3.551 0.249
C -1.452 3.647 1.818
C -0.728 4.534 4.099
C 1.436 3.014 4.943
C 1.965 1.187 3.237
C 0.283 1.554 0.989
H 4.347 -6.257 -3.183
H 3.924 -3.470 -5.019
H 1.632 -5.861 -5.137
H 0.212 -0.565 -3.872
H -1.980 -2.965 -3.337
H -2.152 -1.723 1.263
H -5.251 0.663 -2.181
H -5.139 4.991 0.130
H -1.655 5.965 5.216
H 2.429 3.315 6.700
H 3.475 -0.175 3.340
H 1.468 2.281 -0.556

## CS[C@@H](Nc1ccc(C(F)(F)F)cc1)C(=O)O

Bonds of each atom but hydrogen, with their lengths:
C1: S2 3.405, H18 2.055, H19 2.056, H20 2.052
S2: C1 3.405, C3 3.457
C3: S2 3.457, N4 2.687, C15 2.900, H21 2.076
N4: C3 2.687, C5 2.622, H22 1.908
C5: N4 2.622, C6 2.650, C14 2.638
C6: C5 2.650, C7 2.608, H23 2.044
C7: C6 2.608, C8 2.635, H24 2.042
C8: C7 2.635, C9 2.824, C13 2.620
C9: C8 2.824, F10 2.537, F11 2.534, F12 2.527
F10: C9 2.537
F11: C9 2.534
F12: C9 2.527
C13: C8 2.620, C14 2.629, H25 2.039
C14: C5 2.638, C13 2.629, H26 2.040
C15: C3 2.900, O16 2.266, O17 2.520
O16: C15 2.266
O17: C15 2.520, H27 1.835

Double bond: C15=O16
Aromatic bonds: C5:C6, C5:C14, C6:C7, C7:C8, C8:C13, C13:C14

Angles: C1–S2–C3 99°, S2–C3–N4 115°, S2–C3–C15 111°, N4–C3–C15 108°, C3–N4–C5 122°, N4–C5–C6 119°, N4–C5–C14 122°, C6–C5–C14 119°, C5–C6–C7 121°, C6–C7–C8 120°, C7–C8–C9 119°, C7–C8–C13 120°, C9–C8–C13 121°, C8–C9–F10 112°, C8–C9–F11 112°, C8–C9–F12 112°, F10–C9–F11 106°, F10–C9–F12 107°, F11–C9–F12 107°, C8–C13–C14 120°, C5–C14–C13 120°, C3–C15–O16 122°, C3–C15–O17 116°, O16–C15–O17 122°

27
CS[C@@H](Nc1ccc(C(F)(F)F)cc1)C(=O)O
C -6.860 1.024 1.099
S -4.737 3.120 -0.543
C -3.065 0.780 -2.461
N -1.804 -1.140 -1.066
C 0.600 -0.787 -0.081
C 2.008 -2.921 0.618
C 4.392 -2.661 1.644
C 5.423 -0.263 2.006
C 8.028 -0.024 3.070
F 9.811 -0.609 1.363
F 8.385 -1.583 5.035
F 8.525 2.320 3.873
C 4.044 1.858 1.324
C 1.639 1.609 0.292
C -4.874 -0.506 -4.327
O -4.771 -2.725 -4.776
O -6.536 1.015 -5.455
H -5.766 -0.416 2.074
H -8.201 0.156 -0.196
H -7.875 2.166 2.469
H -1.757 1.936 -3.584
H -2.177 -2.879 -1.758
H 1.209 -4.782 0.342
H 5.457 -4.320 2.175
H 4.827 3.718 1.613
H 0.573 3.287 -0.164
H -6.503 2.630 -4.584